# Conformers (computed, gas phase, atoms numbered as in the SMILES, hydrogens last, machine-learned potential, ±0.1 kcal/mol)

## C=CC[C@H](C=O)/C=C\CCl

| conformer | shape | energy above the lowest (kcal/mol) |
| --- | --- | --- |
| 1 | C1-C2-C3-C4 -114°; C2-C3-C4-C5 -68°; C3-C4-C5-O6 -10°; C3-C4-C7-C8 -138°; C7-C8-C9-Cl10 -94° | 0.00 |
| 2 | C1-C2-C3-C4 115°; C2-C3-C4-C5 -168°; C3-C4-C5-O6 -116°; C3-C4-C7-C8 -97°; C7-C8-C9-Cl10 120° | 0.05 |
| 3 | C1-C2-C3-C4 -113°; C2-C3-C4-C5 -66°; C3-C4-C5-O6 -13°; C3-C4-C7-C8 -130°; C7-C8-C9-Cl10 110° | 0.25 |
| 4 | C1-C2-C3-C4 116°; C2-C3-C4-C5 67°; C3-C4-C5-O6 4°; C3-C4-C7-C8 -140°; C7-C8-C9-Cl10 -95° | 0.27 |
| 5 | C1-C2-C3-C4 117°; C2-C3-C4-C5 67°; C3-C4-C5-O6 5°; C3-C4-C7-C8 -146°; C7-C8-C9-Cl10 111° | 0.52 |

## C=CC[C@H](C=O)/C=C/N(C)C

| conformer | shape | energy above the lowest (kcal/mol) |
| --- | --- | --- |
| 1 | C1-C2-C3-C4 -115°; C2-C3-C4-C5 -66°; C3-C4-C5-O6 -13°; C3-C4-C7-C8 -131°; C7-C8-N9-C10 -147° | 0.00 |
| 2 | C1-C2-C3-C4 -112°; C2-C3-C4-C5 -65°; C3-C4-C5-O6 -14°; C3-C4-C7-C8 -122°; C7-C8-N9-C10 147° | 0.16 |
| 3 | C1-C2-C3-C4 -121°; C2-C3-C4-C5 -173°; C3-C4-C5-O6 -7°; C3-C4-C7-C8 -129°; C7-C8-N9-C10 -8° | 0.29 |
| 4 | C1-C2-C3-C4 115°; C2-C3-C4-C5 68°; C3-C4-C5-O6 2°; C3-C4-C7-C8 -132°; C7-C8-N9-C10 -8° | 0.29 |
| 5 | C1-C2-C3-C4 -105°; C2-C3-C4-C5 77°; C3-C4-C5-O6 10°; C3-C4-C7-C8 -124°; C7-C8-N9-C10 -8° | 1.43 |